# Reaction thermochemistry, calculated (isolated molecules, 298.15 K, machine-learned potential, ±2 kJ/mol)

reaction: ΔH (kJ/mol) | ΔG (kJ/mol)
FC(F)(F)C1CC1 + C = CC1CC1 + FC(F)F: 40 | 33
FC(F)(F)C1CC1 + ClCl = FC(F)(F)C1(Cl)CC1 + Cl: -104 | -101
FC(F)(F)C1CC1 + [H][H] = CC(C)C(F)(F)F: -162 | -129
FC(F)(F)C1CC1 + ClCl = FC(F)(F)C1CC1Cl + Cl: -110 | -108
FC(F)(F)C1CC1 + [H][H] = CCCC(F)(F)F: -156 | -124